Tautomers (computed, isolated molecules, 298.15 K, from a machine-learned potential, ±0.4 kcal/mol):

tautomer A: tautomer B; ΔH (A to B) (kcal/mol); ΔG (A to B) (kcal/mol); B at equilibrium (%)
- COCC(O)CC(N)=O: COCC(O)CC(=N)O; 11.9; 12.4; <1
- COCC(O)CC(N)=O: COCC(O)C=C(N)O; 22.0; 22.3; <1